**Computed bond strengths (isolated molecules, 298.15 K, some bonds left out, ±0.03 eV)**

C=CC#CN(C#Cc1cnncn1)c1nnc(Cc2ccc[nH]2)o1:

bond: radicals formed | bond dissociation enthalpy (eV)
- C-C: [CH]=C + [C]#CN(C#Cc1cnncn1)c1nnc(Cc2ccc[nH]2)o1 | 5.660
- C-N: [C]#CC=C + C(#Cc1cnncn1)[N]c1nnc(Cc2ccc[nH]2)o1 | 3.810
- C-N: C=CC#C[N]c1nnc(Cc2ccc[nH]2)o1 + [C]#Cc1cnncn1 | 3.853
- C-C: [C]#CN(C#CC=C)c1nnc(Cc2ccc[nH]2)o1 + [c]1cnncn1 | 5.289
- C-N: C=CC#C[N]C#Cc1cnncn1 + [c]1nnc(Cc2ccc[nH]2)o1 | 3.396
- C-C: C=CC#CN(C#Cc1cnncn1)c1nn[c]o1 + [CH2]c1ccc[nH]1 | 4.438
- C-C: [CH2]c1nnc(N(C#CC=C)C#Cc2cnncn2)o1 + [c]1ccc[nH]1 | 4.345
- C-H: [CH]=CC#CN(C#Cc1cnncn1)c1nnc(Cc2ccc[nH]2)o1 + [H] | 4.915
- C-H: C=[C]C#CN(C#Cc1cnncn1)c1nnc(Cc2ccc[nH]2)o1 + [H] | 4.335
- C-H: C=CC#CN(C#Cc1[c]nncn1)c1nnc(Cc2ccc[nH]2)o1 + [H] | 4.759
- C-H: C=CC#CN(C#Cc1cnn[c]n1)c1nnc(Cc2ccc[nH]2)o1 + [H] | 4.770
- C-H: C=CC#CN(C#Cc1cnncn1)c1nnc([CH]c2ccc[nH]2)o1 + [H] | 3.155
- C-H: C=CC#CN(C#Cc1cnncn1)c1nnc(Cc2[c]cc[nH]2)o1 + [H] | 5.168
- C-H: C=CC#CN(C#Cc1cnncn1)c1nnc(Cc2c[c]c[nH]2)o1 + [H] | 5.179
- C-H: C=CC#CN(C#Cc1cnncn1)c1nnc(Cc2cc[c][nH]2)o1 + [H] | 5.198
- N-H: C=CC#CN(C#Cc1cnncn1)c1nnc(CC2=CC=C[N]2)o1 + [H] | 4.049

C=CC(=C)C1(B(O)O)SCC(C(F)F)C1Cl:

- C-C: [CH]=C + C=[C]C1(B(O)O)SCC(C(F)F)C1Cl | 4.804
- C-C: C=[C]C=C + OB(O)[C]1SCC(C(F)F)C1Cl | 3.101
- C-B: C=CC(=C)[C]1SCC(C(F)F)C1Cl + O[B]O | 3.596
- B-O: C=CC(=C)C1([B]O)SCC(C(F)F)C1Cl + [OH] | 6.461
- C-C: C=CC(=C)C1(B(O)O)SC[CH]C1Cl + F[CH]F | 4.004
- C-F: C=CC(=C)C1(B(O)O)SCC([CH]F)C1Cl + [F] | 5.252
- C-Cl: C=CC(=C)C1(B(O)O)[CH]C(C(F)F)CS1 + [Cl] | 3.548
- C-H: [CH]=CC(=C)C1(B(O)O)SCC(C(F)F)C1Cl + [H] | 4.766
- C-H: C=[C]C(=C)C1(B(O)O)SCC(C(F)F)C1Cl + [H] | 4.418
- C-H: [CH]=C(C=C)C1(B(O)O)SCC(C(F)F)C1Cl + [H] | 4.875
- O-H: C=CC(=C)C1(B([O])O)SCC(C(F)F)C1Cl + [H] | 5.034
- C-H: C=CC(=C)C1(B(O)O)S[CH]C(C(F)F)C1Cl + [H] | 4.073
- C-H: C=CC(=C)C1(B(O)O)SC[C](C(F)F)C1Cl + [H] | 4.251
- C-H: C=CC(=C)C1(B(O)O)SCC([C](F)F)C1Cl + [H] | 4.437
- C-H: C=CC(=C)C1(B(O)O)SCC(C(F)F)[C]1Cl + [H] | 4.170

C=CC(=C)C1NCNc2c1nnc(NC)c2OC(F)(F)F:

- C-C: [CH]=C + C=[C]C1NCNc2c1nnc(NC)c2OC(F)(F)F | 4.898
- C-C: C=[C]C=C + CNc1nnc2c(c1OC(F)(F)F)NCN[CH]2 | 3.210
- C-N: C=CC(=C)C1NCNc2c(OC(F)(F)F)[c]nnc21 + C[NH] | 4.477
- C-N: C=CC(=C)C1NCNc2c1nnc([NH])c2OC(F)(F)F + [CH3] | 3.506
- C-O: C=CC(=C)C1NCNc2[c]c(NC)nnc21 + [O]C(F)(F)F | 4.713
- C-O: C=CC(=C)C1NCNc2c1nnc(NC)c2[O] + F[C](F)F | 2.826
- C-F: C=CC(=C)C1NCNc2c1nnc(NC)c2O[C](F)F + [F] | 5.540
- C-H: [CH]=CC(=C)C1NCNc2c1nnc(NC)c2OC(F)(F)F + [H] | 4.815
- C-H: C=[C]C(=C)C1NCNc2c1nnc(NC)c2OC(F)(F)F + [H] | 4.427
- C-H: [CH]=C(C=C)C1NCNc2c1nnc(NC)c2OC(F)(F)F + [H] | 4.886
- C-H: C=CC(=C)[C]1NCNc2c1nnc(NC)c2OC(F)(F)F + [H] | 3.434
- N-H: C=CC(=C)C1[N]CNc2c1nnc(NC)c2OC(F)(F)F + [H] | 4.244
- C-H: C=CC(=C)C1N[CH]Nc2c1nnc(NC)c2OC(F)(F)F + [H] | 3.916
- N-H: C=CC(=C)C1NC[N]c2c1nnc(NC)c2OC(F)(F)F + [H] | 4.034
- N-H: C=CC(=C)C1NCNc2c1nnc([N]C)c2OC(F)(F)F + [H] | 4.121
- C-H: [CH2]Nc1nnc2c(c1OC(F)(F)F)NCNC2C(=C)C=C + [H] | 4.021

C=CC(=NO)C1(C(C)=Cc2cccs2)CNC(Br)(Br)C1:

- C-C: [CH]=C + CC(=Cc1cccs1)C1([C]=NO)CNC(Br)(Br)C1 | 4.652
- N-O: C=CC(=[N])C1(C(C)=Cc2cccs2)CNC(Br)(Br)C1 + [OH] | 2.683
- C-C: C=C[C]=NO + CC(=Cc1cccs1)[C]1CNC(Br)(Br)C1 | 2.966
- C-C: C=CC(=NO)[C]1CNC(Br)(Br)C1 + C[C]=Cc1cccs1 | 3.487
- C-C: C=CC(=NO)C1([C]=Cc2cccs2)CNC(Br)(Br)C1 + [CH3] | 4.291
- C-C: [CH]=C(C)C1(C(C=C)=NO)CNC(Br)(Br)C1 + [c]1cccs1 | 5.308
- C-Br: C=CC(=NO)C1(C(C)=Cc2cccs2)CN[C](Br)C1 + [Br] | 2.671
- C-H: [CH]=CC(=NO)C1(C(C)=Cc2cccs2)CNC(Br)(Br)C1 + [H] | 4.716
- C-H: C=[C]C(=NO)C1(C(C)=Cc2cccs2)CNC(Br)(Br)C1 + [H] | 4.407
- O-H: C=CC(=N[O])C1(C(C)=Cc2cccs2)CNC(Br)(Br)C1 + [H] | 3.631
- C-H: [CH2]C(=Cc1cccs1)C1(C(C=C)=NO)CNC(Br)(Br)C1 + [H] | 3.705
- C-H: C=CC(=NO)C1(C(C)=[C]c2cccs2)CNC(Br)(Br)C1 + [H] | 4.240
- C-H: C=CC(=NO)C1(C(C)=Cc2[c]ccs2)CNC(Br)(Br)C1 + [H] | 4.975
- C-H: C=CC(=NO)C1(C(C)=Cc2c[c]cs2)CNC(Br)(Br)C1 + [H] | 5.030
- C-H: C=CC(=NO)C1(C(C)=Cc2cc[c]s2)CNC(Br)(Br)C1 + [H] | 5.119
- C-H: C=CC(=NO)C1(C(C)=Cc2cccs2)[CH]NC(Br)(Br)C1 + [H] | 4.206
- N-H: C=CC(=NO)C1(C(C)=Cc2cccs2)C[N]C(Br)(Br)C1 + [H] | 4.158
- C-H: C=CC(=NO)C1(C(C)=Cc2cccs2)[CH]C(Br)(Br)NC1 + [H] | 4.053

C=CC(=O)C1(OC(N)=O)C(N)(NC)C1(NC(C)=O)OCNN:

- C-C: [CH]=C + CNC1(N)C([C]=O)(OC(N)=O)C1(NC(C)=O)OCNN | 4.148
- C-C: C=C[C]=O + CNC1(N)[C](OC(N)=O)C1(NC(C)=O)OCNN | 3.795
- C-N: C=CC(=O)C1(O[C]=O)C(N)(NC)C1(NC(C)=O)OCNN + [NH2] | 4.694
- C-N: C=CC(=O)C1(OC(N)=O)[C](NC)C1(NC(C)=O)OCNN + [NH2] | 3.747
- C-N: C=CC(=O)C1(OC(N)=O)[C](N)C1(NC(C)=O)OCNN + C[NH] | 3.608
- C-N: C=CC(=O)C1(OC(N)=O)C([NH])(N)C1(NC(C)=O)OCNN + [CH3] | 3.588
- C-N: C=CC(=O)C1(OC(N)=O)[C](OCNN)C1(N)NC + CC([NH])=O | 4.461
- C-C: C=CC(=O)C1(OC(N)=O)C(N)(NC)C1(N[C]=O)OCNN + [CH3] | 3.976
- C-O: C=CC(=O)C1(OC(N)=O)[C](NC(C)=O)C1(N)NC + NNC[O] | 3.842
- C-N: [CH2]OC1(NC(C)=O)C(N)(NC)C1(OC(N)=O)C(=O)C=C + [NH]N | 3.079
- N-N: C=CC(=O)C1(OC(N)=O)C(N)(NC)C1(NC(C)=O)OC[NH] + [NH2] | 2.856
- C-H: [CH]=CC(=O)C1(OC(N)=O)C(N)(NC)C1(NC(C)=O)OCNN + [H] | 4.903
- C-H: C=[C]C(=O)C1(OC(N)=O)C(N)(NC)C1(NC(C)=O)OCNN + [H] | 4.738
- N-H: C=CC(=O)C1(OC([NH])=O)C(N)(NC)C1(NC(C)=O)OCNN + [H] | 4.925
- N-H: C=CC(=O)C1(OC(N)=O)C(N)([N]C)C1(NC(C)=O)OCNN + [H] | 4.103
- C-H: [CH2]NC1(N)C(NC(C)=O)(OCNN)C1(OC(N)=O)C(=O)C=C + [H] | 4.146
- C-H: [CH2]C(=O)NC1(OCNN)C(N)(NC)C1(OC(N)=O)C(=O)C=C + [H] | 4.382
- C-H: C=CC(=O)C1(OC(N)=O)C(N)(NC)C1(NC(C)=O)O[CH]NN + [H] | 4.082
- N-H: C=CC(=O)C1(OC(N)=O)C(N)(NC)C1(NC(C)=O)OC[N]N + [H] | 3.472
- N-H: C=CC(=O)C1(OC(N)=O)C(N)(NC)C1(NC(C)=O)OCN[NH] + [H] | 3.547